Calculated positions (Å), molecules relaxed and distorted. Atoms in the order of the SMILES, hydrogens last

# C=C/C=C(/CC(C)=O)C(=O)C(C)=O

639 meV higher:
atom x y z
C1 -3.153 -2.824 -0.865
C2 -2.542 -1.704 -0.460
C3 -1.068 -1.592 -0.768
C4 -0.363 -0.435 -0.362
C5 1.081 -0.397 -0.773
C6 2.019 -0.021 0.354
C7 3.479 -0.298 0.132
O8 1.608 0.497 1.372
C9 -0.914 0.708 0.416
O10 -1.866 0.624 1.167
C11 -0.299 2.095 0.193
C12 -0.395 3.049 1.341
O13 0.166 2.376 -0.892
H14 -4.206 -2.985 -0.693
H15 -2.606 -3.607 -1.377
H16 -3.093 -0.937 0.063
H17 -0.640 -2.291 -1.260
H18 1.242 0.347 -1.557
H19 1.382 -1.362 -1.185
H20 3.643 -1.376 0.125
H21 4.070 0.155 0.921
H22 3.790 0.083 -0.841
H23 -1.441 3.193 1.605
H24 0.102 2.613 2.207
H25 0.065 3.993 1.069

Relaxed:
atom x y z
C1 -3.153 -2.824 -0.865
C2 -2.542 -1.704 -0.460
C3 -1.127 -1.496 -0.702
C4 -0.363 -0.435 -0.362
C5 1.081 -0.397 -0.773
C6 2.019 -0.021 0.354
C7 3.479 -0.298 0.132
O8 1.608 0.497 1.372
C9 -0.914 0.708 0.416
O10 -1.866 0.624 1.167
C11 -0.299 2.095 0.193
C12 -0.395 3.049 1.341
O13 0.166 2.376 -0.892
H14 -4.206 -2.985 -0.693
H15 -2.606 -3.607 -1.377
H16 -3.093 -0.937 0.063
H17 -0.640 -2.291 -1.260
H18 1.242 0.347 -1.557
H19 1.382 -1.362 -1.185
H20 3.643 -1.376 0.125
H21 4.070 0.155 0.921
H22 3.790 0.083 -0.841
H23 -1.441 3.193 1.605
H24 0.102 2.613 2.207
H25 0.065 3.993 1.069

# C=C(C)[C@H]1CC[C@H](B(O)O)C1

246 meV higher:
atom x y z
C1 2.885 1.362 -1.016
C2 1.765 1.259 -0.325
C3 1.068 2.495 0.152
C4 1.088 -0.055 -0.122
C5 0.715 -0.371 1.351
C6 -0.500 -1.272 1.248
C7 -1.325 -0.574 0.218
B8 -2.554 -1.392 -0.312
O9 -2.416 -2.436 -1.178
O10 -3.814 -1.176 0.180
C11 -0.328 -0.161 -0.892
H12 3.383 2.323 -1.176
H13 3.379 0.454 -1.401
H14 -0.003 2.489 -0.080
H15 1.519 3.404 -0.198
H16 1.106 2.536 1.285
H17 1.715 -0.867 -0.511
H18 0.454 0.526 1.899
H19 1.550 -0.827 1.855
H20 -0.238 -2.263 0.912
H21 -1.025 -1.359 2.208
H22 -1.753 0.356 0.628
H23 -1.551 -2.577 -1.523
H24 -4.462 -1.773 -0.169
H25 -0.585 0.751 -1.376
H26 -0.192 -0.912 -1.647

Relaxed:
atom x y z
C1 2.908 1.357 -0.996
C2 1.746 1.276 -0.343
C3 1.063 2.506 0.187
C4 1.064 -0.048 -0.130
C5 0.738 -0.381 1.338
C6 -0.504 -1.261 1.256
C7 -1.354 -0.551 0.185
B8 -2.565 -1.422 -0.315
O9 -2.438 -2.458 -1.203
O10 -3.810 -1.180 0.183
C11 -0.303 -0.159 -0.871
H12 3.389 2.309 -1.174
H13 3.404 0.470 -1.368
H14 0.003 2.515 -0.072
H15 1.522 3.407 -0.214
H16 1.124 2.552 1.274
H17 1.728 -0.824 -0.514
H18 0.487 0.528 1.888
H19 1.580 -0.852 1.844
H20 -0.229 -2.265 0.917
H21 -1.025 -1.364 2.208
H22 -1.746 0.361 0.642
H23 -1.543 -2.568 -1.524
H24 -4.455 -1.800 -0.164
H25 -0.567 0.768 -1.379
H26 -0.215 -0.917 -1.654

# CS/C=N/Cc1cccs1

Relaxed:
atom x y z
C1 -2.249 2.774 0.691
S2 -0.717 3.155 1.549
C3 0.020 1.581 1.559
N4 -0.518 0.545 1.063
C5 0.251 -0.689 1.150
C6 0.554 -1.229 -0.213
C7 1.754 -1.687 -0.679
C8 1.682 -2.171 -2.016
C9 0.424 -2.065 -2.534
S10 -0.671 -1.377 -1.410
H11 -2.034 2.400 -0.305
H12 -2.810 2.028 1.244
H13 -2.807 3.704 0.635
H14 1.004 1.582 2.038
H15 1.200 -0.556 1.686
H16 -0.350 -1.410 1.709
H17 2.655 -1.678 -0.083
H18 2.522 -2.570 -2.562
H19 0.088 -2.337 -3.519

231 meV higher:
atom x y z
C1 -2.248 2.757 0.715
S2 -0.719 3.179 1.531
C3 0.003 1.560 1.567
N4 -0.493 0.524 1.076
C5 0.260 -0.679 1.122
C6 0.548 -1.218 -0.200
C7 1.732 -1.697 -0.691
C8 1.674 -2.184 -2.006
C9 0.412 -2.069 -2.537
S10 -0.679 -1.390 -1.385
H11 -2.046 2.407 -0.307
H12 -2.799 2.034 1.249
H13 -2.804 3.718 0.589
H14 1.008 1.553 2.007
H15 1.206 -0.525 1.659
H16 -0.321 -1.421 1.688
H17 2.663 -1.677 -0.042
H18 2.536 -2.587 -2.573
H19 0.087 -2.335 -3.535